Bond strengths of CP(C)(=O)CC1CCC1 (calculated, isolated molecules, 298.15 K, machine-learned potential, ±2 kJ/mol):

bond: radicals formed; bond dissociation enthalpy (kJ/mol)
C-P: [CH3] (methyl radical) + C[P](=O)CC1CCC1; 361
C-P: C[P](C)=O + [CH2]C1CCC1; 353
C-C: [CH2]P(C)(C)=O + [CH]1CCC1; 380
C-H: [CH2]P(C)(=O)CC1CCC1 + [H] (hydrogen atom); 431
C-H: CP(C)(=O)[CH]C1CCC1 + [H] (hydrogen atom); 409
C-H: CP(C)(=O)C[C]1CCC1 + [H] (hydrogen atom); 406
C-H: CP(C)(=O)CC1[CH]CC1 + [H] (hydrogen atom); 421
C-H: CP(C)(=O)CC1C[CH]C1 + [H] (hydrogen atom); 420